**Enthalpies of isomers (computed, isolated molecules, 298.15 K, from a machine-learned potential, ±0.3 kcal/mol)**

C11H8F4O2

isomer                                    enthalpy above the lowest of these (kcal/mol)
O=C1OC[C@@H](c2ccc(F)cc2)[C@@H]1C(F)(F)F  0.0
O=C1OC[C@@H](c2ccc(F)cc2)[C@H]1C(F)(F)F   1.8

C11H12F2O

isomer                   enthalpy above the lowest of these (kcal/mol)
O/C(=C/C(F)F)CCc1ccccc1  1.0
O/C(=C\C(F)F)CCc1ccccc1  0.0

C12H16BrN5O4S

isomer                                                             enthalpy above the lowest of these (kcal/mol)
CC(=O)[C@@H]1[C@@H](C#Cn2nnc(C)n2)CO[C@@H](Br)[C@@]1(N)S(C)(=O)=O  0.0
CC(=O)[C@@H]1[C@@H](C#Cn2nnc(C)n2)CO[C@@H](Br)[C@]1(N)S(C)(=O)=O   0.9
CC(=O)[C@@H]1[C@@H](C#Cn2nnc(C)n2)CO[C@H](Br)[C@@]1(N)S(C)(=O)=O   1.1
CC(=O)[C@@H]1[C@H](C#Cn2nnc(C)n2)CO[C@@H](Br)[C@@]1(N)S(C)(=O)=O   3.7

C7H15OP

isomer            enthalpy above the lowest of these (kcal/mol)
COC/C(C)=C\P(C)C  9.2
C/C(=C\CCO)P(C)C  0.0